Computed enthalpies of isomers (isolated molecules, 298.15 K, ±1.2 kJ/mol)

**C13H29N3**

isomer	ΔH relative to the lowest isomer listed (kJ/mol)
C[C@@H]1CCCCN(CN)[C@H]1NCC(C)(C)C	0
C[C@@H]1CCCCN(CN)[C@@H]1NCC(C)(C)C	5

**C11H15F3N6S2**

isomer	ΔH relative to the lowest isomer listed (kJ/mol)
C#CN(C(F)(F)F)[C@@]1(Cc2nnns2)[C@@H](NN)[C@@]1(CC)SC	17
C#CN(C(F)(F)F)[C@@]1(Cc2nnns2)[C@@H](NN)[C@]1(CC)SC	12
C#CN(C(F)(F)F)[C@@]1(Cc2nnns2)[C@H](NN)[C@@]1(CC)SC	2
C#CN(C(F)(F)F)[C@@]1(Cc2nnns2)[C@H](NN)[C@]1(CC)SC	0